Deprotonation enthalpy by substituent (computed, isolated molecules, 298.15 K, from a machine-learned potential, ±1.9 kJ/mol):

substituent: molecule | product | deprotonation enthalpy (kJ/mol)
nitro: NCCC[N+](=O)[O-] | NCC[CH-][N+](=O)[O-] | 1475.5
formyl: NCCCC=O | NCC[CH-]C=O | 1504.4
acetyl: CC(=O)CCCN | CC(=O)[CH-]CCN | 1526.5
methylsulfonyl: CS(=O)(=O)CCCN | CS(=O)(=O)[CH-]CCN | 1532.9
carboxy: NCCCC(=O)O | NCC[CH-]C(=O)O | 1533.5
methoxycarbonyl: COC(=O)CCCN | COC(=O)[CH-]CCN | 1542.9
carbamoyl: NCCCC(N)=O | NCC[CH-]C(N)=O | 1551.4
cyano: N#CCCCN | N#C[CH-]CCN | 1554.9
methylsulfinyl: CS(=O)CCCN | CS(=O)[CH-]CCN | 1562.6